Geometry and vibrations (calculated, isolated molecules, Å, at the energy minimum):

C=C[C@H](OC/C=C\S)c1ccc(N)cc1, C12H15NOS:

30
C12H15NOS
H 3.113 1.885 0.436
H 2.644 -0.431 1.770
H -1.648 1.259 0.723
C 1.800 2.324 2.298
H -3.861 -3.414 -0.718
H 0.385 -1.708 -1.577
H 0.945 -0.867 1.554
H -1.545 -3.224 -1.334
H 0.455 1.748 -0.093
C -2.724 -0.564 0.395
C -1.626 0.279 0.263
H -3.592 -0.240 0.955
H 2.989 0.229 -2.031
H 1.444 3.075 2.991
H -4.661 -2.259 0.168
S 3.079 2.933 1.271
C -2.708 -1.833 -0.181
C -0.498 -0.116 -0.447
O 1.853 0.243 0.067
C 1.254 1.103 2.305
H 2.376 0.942 -3.629
H 0.455 0.922 3.014
C -0.486 -1.387 -1.021
H 0.273 1.543 -2.574
C -1.571 -2.238 -0.888
C 0.705 0.792 -0.569
C 1.671 -0.059 1.446
C 2.204 0.722 -2.585
C 1.054 1.054 -2.003
N -3.779 -2.711 -0.002

Frequencies (harmonic, cm-1): 25, 29, 41, 68, 85, 120, 166, 195, 211, 223, 283, 293, 329, 349, 395, 401, 416, 436, 467, 512, 560, 584, 627, 647, 651, 658, 708, 748, 756, 822, 832, 845, 867, 917, 944, 948, 952, 954, 974, 977, 1007, 1022, 1034, 1062, 1092, 1117, 1142, 1149, 1194, 1231, 1238, 1288, 1305, 1308, 1320, 1354, 1364, 1375, 1385, 1411, 1448, 1474, 1497, 1557, 1635, 1652, 1656, 1674, 1692, 2670, 2996, 3036, 3080, 3155, 3163, 3165, 3169, 3169, 3182, 3186, 3188, 3252, 3568, 3670
Zero-point energy: 153.5 kcal/mol
Entropy at 298.15 K (vibrations below 60 cm^-1 counted as 60): 519.4 J/(mol K)
Rotational constants (GHz): 1.021, 0.294, 0.252

CCO[C@H]1CC[C@@]2(C(=O)Oc3nc(S)n[nH]3)SC[C@H](S)C[C@H]2C1, C14H21N3O3S3:

44
C14H21N3O3S3
O 0.476 2.271 -1.984
C 0.009 -0.348 0.448
O 1.832 1.592 -0.309
S 0.770 -0.885 3.809
H -0.008 2.143 3.376
C -0.476 0.079 2.891
C -0.463 1.000 -0.144
H 2.243 3.240 -2.513
H -1.353 0.197 3.524
H -1.378 -3.613 0.167
H -0.992 -2.274 -2.298
S -0.866 2.207 1.188
C -3.515 -3.675 0.381
S 6.544 3.175 -0.587
C 0.090 -1.411 -0.653
H -1.914 -0.577 1.417
H 0.907 -1.155 -1.336
H -0.748 -1.801 1.851
C -1.547 -0.206 -2.094
H -2.476 -0.309 -2.654
C 0.625 1.684 -0.946
H 1.024 -0.222 0.823
C -0.861 -0.735 1.643
H 1.121 0.075 4.672
C -1.720 0.845 -1.004
C 4.857 2.944 -0.968
H -0.770 0.101 -2.796
C -2.271 -3.361 -0.414
C -1.175 -1.550 -1.494
N 4.255 3.491 -2.007
H 1.129 1.406 2.254
H -2.538 0.555 -0.347
N 4.075 2.158 -0.175
C 0.078 1.458 2.534
O -2.291 -1.983 -0.730
H -3.546 -4.734 0.631
H 6.757 3.984 -1.631
H -4.405 -3.426 -0.194
H 0.365 -2.364 -0.199
H -2.240 -3.947 -1.340
H -3.529 -3.100 1.305
C 2.919 2.241 -0.785
N 2.983 3.018 -1.871
H -1.974 1.810 -1.441

Frequencies (harmonic, cm-1): 16, 36, 37, 45, 59, 67, 78, 90, 118, 127, 148, 174, 199, 214, 219, 227, 234, 253, 256, 270, 280, 300, 336, 362, 365, 374, 390, 396, 415, 423, 458, 475, 510, 525, 568, 589, 611, 690, 705, 715, 719, 742, 753, 758, 818, 821, 822, 867, 869, 889, 897, 902, 934, 944, 951, 971, 975, 995, 1009, 1025, 1042, 1081, 1084, 1110, 1118, 1128, 1135, 1152, 1160, 1168, 1181, 1189, 1203, 1226, 1234, 1263, 1266, 1278, 1283, 1299, 1307, 1315, 1344, 1352, 1362, 1373, 1375, 1384, 1390, 1407, 1414, 1422, 1435, 1444, 1479, 1481, 1485, 1492, 1495, 1499, 1508, 1534, 1538, 1581, 1791, 2697, 2718, 2989, 2993, 3022, 3028, 3048, 3049, 3055, 3067, 3071, 3078, 3081, 3083, 3105, 3115, 3122, 3125, 3129, 3134, 3672
Zero-point energy: 220.5 kcal/mol
Entropy at 298.15 K (vibrations below 60 cm^-1 counted as 60): 670.8 J/(mol K)
Rotational constants (GHz): 0.328, 0.115, 0.102

CC[C@]12CCC[C@@H]1CC[C@]2(CC1CCCCC1)C(N)=O, C18H31NO:

51
C18H31NO
H 1.378 3.724 -1.782
H -4.629 -0.666 2.503
C -0.689 0.024 0.535
H -4.972 0.849 1.684
C 2.069 -0.398 -3.316
O -0.577 -1.492 -1.961
H 2.845 -0.988 -3.803
C 1.662 -0.889 0.989
H -4.663 -1.031 0.059
C 2.057 1.322 0.145
C -1.459 -0.977 1.423
H -3.068 -2.395 1.329
C 1.796 2.719 -1.799
N 0.460 -2.967 -0.625
C 2.748 2.466 -0.588
C 0.119 -1.699 -0.980
H 0.291 1.361 -2.695
H 0.886 -3.171 0.258
H 2.009 0.555 -3.842
H -1.332 0.378 -0.269
H 2.346 2.621 -2.735
C 2.425 -0.199 -1.845
H -2.599 1.531 1.914
H 1.179 -1.005 1.960
H -3.271 1.154 3.489
H 2.910 0.605 2.032
C 2.708 0.265 1.017
H 3.654 -0.066 0.588
H 3.362 0.358 -1.800
H 1.259 1.782 0.733
H -3.472 0.228 -0.172
C -4.199 0.096 1.845
H -0.789 -1.804 1.674
C 1.363 0.513 -0.959
C 0.596 -0.543 -0.108
H 1.118 -0.911 -3.439
H -0.157 2.028 -1.132
C -2.986 0.715 2.532
C 0.678 1.644 -1.719
H -1.031 0.109 3.242
H -2.286 -1.112 3.405
H 3.748 2.193 -0.925
H 2.652 -1.175 -1.409
H -2.399 -1.996 -0.248
C -3.801 -0.550 0.522
H 2.853 3.348 0.040
C -2.685 -1.574 0.715
H 0.030 -3.714 -1.139
H 2.179 -1.825 0.778
H -0.419 0.895 1.135
C -1.897 -0.333 2.742

Frequencies (harmonic, cm-1): 23, 61, 67, 70, 90, 129, 147, 156, 160, 184, 200, 205, 224, 253, 273, 274, 310, 312, 337, 351, 368, 389, 418, 431, 450, 462, 481, 506, 543, 576, 603, 616, 639, 663, 692, 771, 782, 797, 798, 805, 820, 843, 856, 862, 882, 891, 896, 908, 931, 948, 975, 989, 995, 998, 1012, 1033, 1037, 1050, 1061, 1068, 1074, 1083, 1094, 1104, 1107, 1125, 1134, 1150, 1166, 1169, 1183, 1194, 1217, 1228, 1252, 1258, 1264, 1270, 1285, 1291, 1298, 1305, 1306, 1315, 1320, 1327, 1340, 1350, 1356, 1360, 1367, 1377, 1381, 1385, 1390, 1394, 1399, 1409, 1417, 1420, 1481, 1486, 1489, 1491, 1493, 1496, 1498, 1500, 1504, 1511, 1515, 1517, 1524, 1532, 1621, 1737, 3007, 3011, 3014, 3019, 3021, 3028, 3031, 3036, 3044, 3049, 3052, 3053, 3056, 3059, 3063, 3063, 3073, 3074, 3075, 3080, 3089, 3089, 3092, 3106, 3107, 3109, 3112, 3129, 3146, 3604, 3747
Zero-point energy: 294.7 kcal/mol
Entropy at 298.15 K (vibrations below 60 cm^-1 counted as 60): 591.2 J/(mol K)
Rotational constants (GHz): 0.547, 0.244, 0.220

C=C[C@H](S/C=C/C1CCC1)C(F)F, C10H14F2S:

27
C10H14F2S
H -3.673 1.877 -2.416
H 0.082 1.755 -3.098
C -1.613 1.783 -1.702
H 0.383 -3.513 1.533
H 2.607 -3.546 2.677
C -2.669 2.176 -2.715
C 0.530 -2.733 2.280
H 2.866 -0.754 1.758
C -0.885 -0.134 0.080
H 2.110 -2.177 3.687
H 0.441 -0.556 2.303
C 0.682 -1.349 1.594
F -2.404 1.613 -3.922
H -0.231 -2.830 3.051
C -0.230 2.137 -2.134
C 0.606 2.843 -1.376
H 2.504 -2.089 0.647
C -0.011 -1.120 0.302
H -1.118 0.591 0.853
H 0.304 3.220 -0.408
S -1.795 -0.013 -1.412
H -1.865 2.294 -0.770
H 1.611 3.063 -1.704
F -2.655 3.521 -2.890
C 2.211 -1.604 1.578
H 0.204 -1.819 -0.501
C 2.010 -2.638 2.705

Frequencies (harmonic, cm-1): 18, 27, 48, 67, 76, 97, 120, 161, 196, 217, 240, 272, 328, 372, 392, 411, 456, 540, 617, 637, 752, 777, 786, 818, 827, 858, 896, 913, 938, 939, 948, 977, 991, 1008, 1014, 1040, 1105, 1108, 1157, 1174, 1182, 1205, 1219, 1228, 1256, 1258, 1263, 1282, 1283, 1308, 1318, 1327, 1371, 1398, 1411, 1465, 1482, 1491, 1517, 1666, 1689, 3055, 3057, 3063, 3063, 3070, 3106, 3118, 3121, 3135, 3140, 3142, 3146, 3181, 3242
Zero-point energy: 138.1 kcal/mol
Entropy at 298.15 K (vibrations below 60 cm^-1 counted as 60): 510.5 J/(mol K)
Rotational constants (GHz): 1.786, 0.252, 0.234

C=C[C@H](S/C=C\C1CCC1)C(F)F, C10H14F2S:

27
C10H14F2S
H -0.016 3.447 1.524
H -1.171 1.325 2.060
H 0.607 -0.097 -4.553
C 1.089 -1.437 -2.893
C -0.580 -0.195 4.093
F 1.557 3.023 2.663
H 1.326 0.617 3.727
C -0.310 -1.250 -0.695
H -1.623 -0.243 3.805
H -1.611 0.018 -3.379
F -0.446 3.361 3.465
C -0.094 -0.694 0.503
H -0.785 -2.227 -0.707
C -0.942 -0.817 -3.186
H -0.269 -0.787 4.941
C 0.234 2.858 2.405
C -0.097 1.388 2.243
C 0.060 -0.678 -2.012
H -1.529 -1.729 -3.078
H 0.366 0.363 -1.905
H 2.129 -1.121 -2.836
H 0.151 -1.768 -4.929
H -0.379 -1.203 1.416
C 0.284 0.575 3.434
H 1.030 -2.510 -2.708
C 0.258 -1.038 -4.130
S 0.763 0.819 0.734

Frequencies (harmonic, cm-1): 20, 32, 41, 66, 80, 91, 130, 167, 204, 228, 239, 282, 351, 376, 394, 494, 538, 550, 618, 639, 732, 741, 766, 794, 823, 837, 898, 914, 939, 945, 952, 967, 987, 1009, 1018, 1042, 1107, 1108, 1138, 1158, 1182, 1205, 1222, 1228, 1257, 1261, 1266, 1276, 1286, 1311, 1328, 1337, 1396, 1400, 1411, 1466, 1482, 1491, 1516, 1657, 1688, 3052, 3057, 3066, 3069, 3077, 3106, 3116, 3120, 3133, 3136, 3145, 3168, 3183, 3241
Zero-point energy: 138.3 kcal/mol
Entropy at 298.15 K (vibrations below 60 cm^-1 counted as 60): 506.6 J/(mol K)
Rotational constants (GHz): 1.495, 0.275, 0.254

FC(F)(F)[C@@H]1C=C[C@H](Cc2ccccc2)C=C1, C14H13F3:

30
C14H13F3
C -3.822 -0.138 -2.125
C 0.352 0.378 -1.202
C 0.552 1.065 0.170
H -1.134 0.145 1.261
C -1.098 0.187 -1.551
H 0.864 -0.585 -1.178
C -3.220 1.109 -2.268
C 2.730 0.729 1.351
H -3.521 -2.194 -1.587
H 0.143 -0.919 2.996
F 4.096 -1.570 2.299
H -4.871 -0.263 -2.348
F 2.299 -2.485 3.058
H 2.497 2.008 -0.280
H -1.123 -1.902 -1.077
C -1.869 1.267 -1.983
C 2.010 1.317 0.399
H -3.803 1.955 -2.605
H 0.031 2.028 0.119
H 2.427 0.046 3.349
C 2.765 -1.616 2.151
F 2.518 -2.132 0.944
C 0.646 -0.336 2.237
C -1.711 -1.057 -1.412
C -3.063 -1.221 -1.697
H 0.839 0.990 -1.964
C 2.141 -0.242 2.332
H 3.787 0.939 1.443
H -1.406 2.239 -2.103
C -0.057 0.256 1.273

Frequencies (harmonic, cm-1): 16, 30, 49, 61, 81, 151, 174, 218, 252, 301, 339, 348, 374, 411, 460, 485, 508, 540, 570, 579, 592, 613, 629, 685, 712, 749, 754, 766, 823, 843, 860, 886, 930, 931, 946, 988, 999, 1002, 1005, 1008, 1019, 1033, 1050, 1058, 1101, 1121, 1155, 1171, 1187, 1191, 1199, 1203, 1226, 1234, 1293, 1300, 1326, 1344, 1360, 1361, 1367, 1390, 1422, 1448, 1486, 1494, 1533, 1632, 1654, 1691, 1738, 3003, 3030, 3035, 3090, 3157, 3164, 3168, 3173, 3186, 3188, 3190, 3195, 3208
Zero-point energy: 149.0 kcal/mol
Entropy at 298.15 K (vibrations below 60 cm^-1 counted as 60): 503.9 J/(mol K)
Rotational constants (GHz): 1.133, 0.226, 0.208